Calculated positions (Å), relaxed molecules. Atoms in the order of the SMILES, hydrogens last

atom x y z
O1 1.431 0.197 1.491
C2 0.508 -0.873 1.343
C3 -0.916 -0.363 1.196
C4 -1.097 0.568 0.017
O5 -0.759 -0.101 -1.204
Si6 0.423 0.389 -2.184
F7 1.841 0.181 -1.476
H8 1.893 0.307 0.657
H9 0.578 -1.495 2.234
H10 0.774 -1.492 0.485
H11 -1.591 -1.215 1.093
H12 -1.200 0.180 2.099
H13 -2.135 0.888 -0.061
H14 -0.474 1.456 0.149
H15 0.341 1.830 -2.463
H16 0.388 -0.456 -3.375

Bonds of each atom but hydrogen, with their lengths:
O1: C2 1.421, H8 0.960
C2: O1 1.421, C3 1.520, H9 1.089, H10 1.091
C3: C2 1.520, C4 1.513, H11 1.092, H12 1.091
C4: C3 1.513, O5 1.433, H13 1.089, H14 1.093
O5: C4 1.433, Si6 1.612
Si6: O5 1.612, F7 1.599, H15 1.470, H16 1.461
F7: Si6 1.599

SMILES: OCCCO[SiH2]F


atom x y z
C1 0.684 -1.958 -0.103
N2 0.373 -1.095 1.019
C3 -0.902 -0.884 1.430
C4 -2.082 -1.279 0.893
S5 -2.284 -1.902 -0.745
C6 -4.067 -2.065 -0.639
O7 -2.016 -0.785 -1.695
C8 1.387 -0.143 1.420
C9 1.598 0.995 0.441
C10 2.761 1.759 0.534
C11 2.972 2.833 -0.321
C12 2.022 3.148 -1.288
C13 0.866 2.385 -1.391
C14 0.650 1.312 -0.529
H15 1.760 -2.119 -0.120
H16 0.187 -2.916 0.030
H17 0.379 -1.531 -1.062
H18 -0.957 -0.301 2.343
H19 -2.983 -1.006 1.424
H20 -4.411 -2.401 -1.613
H21 -4.319 -2.797 0.126
H22 -4.490 -1.089 -0.406
H23 1.098 0.263 2.391
H24 2.330 -0.675 1.562
H25 3.507 1.512 1.280
H26 3.876 3.421 -0.236
H27 2.186 3.980 -1.960
H28 0.127 2.613 -2.145
H29 -0.254 0.726 -0.637

Bonds of each atom but hydrogen, with their lengths:
C1: N2 1.449, H15 1.088, H16 1.087, H17 1.093
N2: C1 1.449, C3 1.356, C8 1.448
C3: N2 1.356, C4 1.355, H18 1.085
C4: C3 1.355, S5 1.764, H19 1.081
S5: C4 1.764, C6 1.794, O7 1.491
C6: S5 1.794, H20 1.086, H21 1.088, H22 1.089
O7: S5 1.491
C8: N2 1.448, C9 1.516, H23 1.091, H24 1.092
C9: C8 1.516, C10 1.395, C14 1.393
C10: C9 1.395, C11 1.389, H25 1.084
C11: C10 1.389, C12 1.392, H26 1.082
C12: C11 1.392, C13 1.389, H27 1.082
C13: C12 1.389, C14 1.393, H28 1.080
C14: C9 1.393, C13 1.393, H29 1.083

Double bonds: C3=C4, S5=O7
Aromatic bonds: C9:C10, C9:C14, C10:C11, C11:C12, C12:C13, C13:C14

SMILES: CN(/C=C\[S@@](C)=O)Cc1ccccc1


atom x y z
C1 -1.297 -2.468 -1.569
C2 -1.378 -1.746 -0.261
O3 -2.147 -2.001 0.634
O4 -0.465 -0.760 -0.184
C5 -0.516 -0.009 1.040
O6 -0.159 -0.783 2.132
C7 0.451 1.123 0.934
C8 1.103 1.469 -0.171
C9 2.036 2.625 -0.181
F10 3.270 2.227 -0.591
F11 1.614 3.557 -1.080
H12 -0.305 -2.902 -1.678
H13 -1.443 -1.765 -2.386
H14 -2.051 -3.244 -1.599
H15 -1.541 0.358 1.142
H16 -0.888 -1.398 2.275
H17 0.589 1.673 1.856
H18 0.988 0.931 -1.100
H19 2.138 3.110 0.789

Bonds of each atom but hydrogen, with their lengths:
C1: C2 1.496, H12 1.088, H13 1.088, H14 1.082
C2: C1 1.496, O3 1.207, O4 1.346
O3: C2 1.207
O4: C2 1.346, C5 1.437
C5: O4 1.437, O6 1.385, C7 1.493, H15 1.093
O6: C5 1.385, H16 0.964
C7: C5 1.493, C8 1.329, H17 1.082
C8: C7 1.329, C9 1.486, H18 1.080
C9: C8 1.486, F10 1.360, F11 1.362, H19 1.089
F10: C9 1.360
F11: C9 1.362

Double bonds: C2=O3, C7=C8

SMILES: CC(=O)O[C@@H](O)/C=C/C(F)F


atom x y z
C1 -0.998 -2.413 -2.639
C2 0.317 -1.872 -2.112
C3 0.148 -0.866 -0.996
O4 -0.952 -0.551 -0.579
C5 1.404 -0.305 -0.448
C6 1.504 0.362 0.710
C7 0.398 0.719 1.647
O8 0.969 0.878 2.933
C9 -0.287 2.018 1.229
N10 -1.244 2.369 2.280
H11 -1.616 -1.609 -3.032
H12 -0.822 -3.136 -3.432
H13 -1.560 -2.898 -1.845
H14 0.896 -1.387 -2.903
H15 0.957 -2.674 -1.734
H16 2.306 -0.504 -1.014
H17 2.482 0.697 1.037
H18 -0.355 -0.073 1.655
H19 0.322 1.404 3.422
H20 -0.732 1.887 0.243
H21 0.467 2.804 1.180
H22 -2.083 1.813 2.183
H23 -1.519 3.337 2.213

Bonds of each atom but hydrogen, with their lengths:
C1: C2 1.516, H11 1.088, H12 1.087, H13 1.087
C2: C1 1.516, C3 1.512, H14 1.094, H15 1.093
C3: C2 1.512, O4 1.218, C5 1.481
O4: C3 1.218
C5: C3 1.481, C6 1.340, H16 1.083
C6: C5 1.340, C7 1.493, H17 1.084
C7: C6 1.493, O8 1.416, C9 1.527, H18 1.093
O8: C7 1.416, H19 0.967
C9: C7 1.527, N10 1.464, H20 1.090, H21 1.090
N10: C9 1.464, H22 1.011, H23 1.009

Double bonds: C3=O4, C5=C6

SMILES: CCC(=O)/C=C\[C@@H](O)CN


atom x y z
C1 0.285 0.100 4.289
C2 0.314 1.029 3.102
O3 0.729 2.169 3.177
N4 -0.138 0.488 1.929
C5 -0.145 1.207 0.724
C6 -0.549 0.704 -0.417
C7 -0.960 0.356 -1.620
N8 -0.168 -0.164 -2.640
C9 -0.820 -1.177 -3.448
C10 1.182 -0.510 -2.257
H11 -0.298 -0.802 4.112
H12 -0.122 0.637 5.139
H13 1.308 -0.183 4.530
H14 -0.473 -0.458 1.917
H15 0.222 2.219 0.838
H16 -2.003 0.483 -1.891
H17 -1.810 -0.831 -3.736
H18 -0.924 -2.131 -2.916
H19 -0.237 -1.347 -4.352
H20 1.661 0.348 -1.791
H21 1.203 -1.344 -1.543
H22 1.743 -0.791 -3.145

Bonds of each atom but hydrogen, with their lengths:
C1: C2 1.508, H11 1.088, H12 1.085, H13 1.088
C2: C1 1.508, O3 1.216, N4 1.369
O3: C2 1.216
N4: C2 1.369, C5 1.403, H14 1.004
C5: N4 1.403, C6 1.311, H15 1.083
C6: C5 1.311, C7 1.318
C7: C6 1.318, N8 1.392, H16 1.085
N8: C7 1.392, C9 1.451, C10 1.445
C9: N8 1.451, H17 1.088, H18 1.097, H19 1.089
C10: N8 1.445, H20 1.088, H21 1.098, H22 1.087

Double bonds: C2=O3, C5=C6, C6=C7

SMILES: CC(=O)NC=C=CN(C)C


atom x y z
C1 0.804 2.400 -2.090
C2 1.160 1.964 -0.692
O3 1.078 2.709 0.268
N4 1.565 0.669 -0.563
C5 1.715 0.089 0.741
C6 2.141 -1.383 0.804
C7 1.193 -1.553 2.012
C8 0.440 -0.271 1.586
C9 -0.785 -0.445 0.739
C10 -1.590 0.672 0.498
C11 -2.699 0.600 -0.334
C12 -3.010 -0.611 -0.940
Cl13 -4.391 -0.716 -1.981
C14 -2.233 -1.738 -0.719
C15 -1.125 -1.647 0.118
H16 1.226 1.750 -2.854
H17 -0.282 2.394 -2.184
H18 1.152 3.419 -2.239
H19 1.418 0.050 -1.341
H20 2.364 0.729 1.336
H21 3.199 -1.596 0.938
H22 1.774 -1.930 -0.065
H23 0.620 -2.476 2.081
H24 1.717 -1.397 2.953
H25 0.231 0.443 2.380
H26 -1.334 1.616 0.963
H27 -3.319 1.466 -0.509
H28 -2.494 -2.673 -1.193
H29 -0.532 -2.534 0.286

Bonds of each atom but hydrogen, with their lengths:
C1: C2 1.507, H16 1.088, H17 1.090, H18 1.087
C2: C1 1.507, O3 1.218, N4 1.363
O3: C2 1.218
N4: C2 1.363, C5 1.435, H19 1.005
C5: N4 1.435, C6 1.534, C8 1.571, H20 1.088
C6: C5 1.534, C7 1.545, H21 1.088, H22 1.090
C7: C6 1.545, C8 1.547, H23 1.089, H24 1.088
C8: C5 1.571, C7 1.547, C9 1.499, H25 1.088
C9: C8 1.499, C10 1.398, C15 1.395
C10: C9 1.398, C11 1.388, H26 1.083
C11: C10 1.388, C12 1.389, H27 1.079
C12: C11 1.389, Cl13 1.733, C14 1.387
Cl13: C12 1.733
C14: C12 1.387, C15 1.392, H28 1.080
C15: C9 1.395, C14 1.392, H29 1.080

Double bond: C2=O3
Aromatic bonds: C9:C10, C9:C15, C10:C11, C11:C12, C12:C14, C14:C15

SMILES: CC(=O)N[C@@H]1CC[C@@H]1c1ccc(Cl)cc1